## Electron affinities of radicals (calculated, isolated molecules, 298.15 K, ±2 kJ/mol)

{"radical": "CS[CH]C(=O)NCB(O)O", "anion": "CS[CH-]C(=O)NCB(O)O", "electron_affinity_kj_per_mol": 210.9}
{"radical": "CSCC(=O)[N]CB(O)O", "anion": "CSCC(=O)[N-]CB(O)O", "electron_affinity_kj_per_mol": 305.3}
{"radical": "CSCC(=O)NCB([O])O", "anion": "CSCC(=O)NCB([O-])O", "electron_affinity_kj_per_mol": 290.7}